Calculated conformers (isolated molecules, atoms numbered as in the SMILES, hydrogens last, from a machine-learned potential, ±0.4 kJ/mol):

CC(=O)Nc1cccc(/C=C\CS)c1

conformer: shape, energy above the lowest (kJ/mol)
1: C1-C2-N4-C5 -176°; C2-N4-C5-C6 173°; C8-C9-C10-C11 -136°; C10-C11-C12-S13 -114°; C11-C12-S13-H26 84°, 0.00
2: C1-C2-N4-C5 177°; C2-N4-C5-C6 -173°; C8-C9-C10-C11 136°; C10-C11-C12-S13 114°; C11-C12-S13-H26 -84°, 0.43
3: C1-C2-N4-C5 177°; C2-N4-C5-C6 5°; C8-C9-C10-C11 -141°; C10-C11-C12-S13 -104°; C11-C12-S13-H26 -169°, 2.22
4: C1-C2-N4-C5 176°; C2-N4-C5-C6 5°; C8-C9-C10-C11 -140°; C10-C11-C12-S13 -102°; C11-C12-S13-H26 -49°, 2.84
5: C1-C2-N4-C5 176°; C2-N4-C5-C6 -174°; C8-C9-C10-C11 -44°; C10-C11-C12-S13 -126°; C11-C12-S13-H26 59°, 5.24

COC(Cc1ccccc1)(C[Si](C)(C)C)OC

1: C1-O2-C3-C4 178°; O2-C3-C4-C5 -72°; C3-C4-C5-C6 -105°; O2-C3-C11-Si12 -163°; C3-C11-Si12-C13 -36°, 0.00
2: C1-O2-C3-C4 -53°; O2-C3-C4-C5 -67°; C3-C4-C5-C6 -140°; O2-C3-C11-Si12 -166°; C3-C11-Si12-C13 72°, 3.31
3: C1-O2-C3-C4 -177°; O2-C3-C4-C5 -179°; C3-C4-C5-C6 152°; O2-C3-C11-Si12 58°; C3-C11-Si12-C13 79°, 4.07
4: C1-O2-C3-C4 -180°; O2-C3-C4-C5 -72°; C3-C4-C5-C6 -107°; O2-C3-C11-Si12 -108°; C3-C11-Si12-C13 172°, 6.67

CO[C@H]1C[C@H]2CCN[C@@]2(C(=O)N[C@H]2NCO[C@@H]3CCCN[C@H]23)N1

1: C1-O2-C3-C4 -175°; N8-C9-C10-O11 -30°; C9-C10-N12-C13 170°; C10-N12-C13-N14 149°; hydrogen bond N21-H···O11 2.29 Å, 0.00
2: C1-O2-C3-C4 176°; N8-C9-C10-O11 179°; C9-C10-N12-C13 -166°; C10-N12-C13-N14 -65°; hydrogen bond N12-H···N8 2.06 Å; hydrogen bond N14-H···O11 2.29 Å, 7.08
3: C1-O2-C3-C4 -55°; N8-C9-C10-O11 -166°; C9-C10-N12-C13 175°; C10-N12-C13-N14 102°; hydrogen bond N12-H···N8 2.11 Å, 21.18
4: C1-O2-C3-C4 173°; N8-C9-C10-O11 -50°; C9-C10-N12-C13 178°; C10-N12-C13-N14 162°, 23.00
5: C1-O2-C3-C4 71°; N8-C9-C10-O11 -64°; C9-C10-N12-C13 -171°; C10-N12-C13-N14 166°; hydrogen bond N12-H···N23 2.10 Å; hydrogen bond N21-H···O11 2.03 Å, 26.53